## Conformers, computed (isolated molecules, atoms numbered as in the SMILES, hydrogens last, from a machine-learned potential, ±0.1 kcal/mol)

### CO/C=C/C(=O)OCP(C)C

conformer: shape | relative energy (kcal/mol)
1: C1-O2-C3-C4 0°; C3-C4-C5-O6 0°; C4-C5-O7-C8 -179°; C5-O7-C8-P9 102°; O7-C8-P9-C10 -50° | 0.00
2: C1-O2-C3-C4 0°; C3-C4-C5-O6 178°; C4-C5-O7-C8 -180°; C5-O7-C8-P9 172°; O7-C8-P9-C10 -51° | 1.23
3: C1-O2-C3-C4 0°; C3-C4-C5-O6 -1°; C4-C5-O7-C8 -179°; C5-O7-C8-P9 -179°; O7-C8-P9-C10 -74° | 1.73
4: C1-O2-C3-C4 0°; C3-C4-C5-O6 180°; C4-C5-O7-C8 -179°; C5-O7-C8-P9 -178°; O7-C8-P9-C10 -73° | 2.24
5: C1-O2-C3-C4 -1°; C3-C4-C5-O6 178°; C4-C5-O7-C8 179°; C5-O7-C8-P9 -103°; O7-C8-P9-C10 177° | 2.36

### CO/C=C\C(=O)OCP(C)C

1: C1-O2-C3-C4 -180°; C3-C4-C5-O6 167°; C4-C5-O7-C8 174°; C5-O7-C8-P9 -103°; O7-C8-P9-C10 -50° | 0.00
2: C1-O2-C3-C4 176°; C3-C4-C5-O6 -178°; C4-C5-O7-C8 -179°; C5-O7-C8-P9 -178°; O7-C8-P9-C10 -49° | 0.07
3: C1-O2-C3-C4 180°; C3-C4-C5-O6 0°; C4-C5-O7-C8 180°; C5-O7-C8-P9 -179°; O7-C8-P9-C10 -50° | 0.86

### CC(C)(C)c1cc2nn[nH]c2cn1

1: C1-C2-C5-C6 0° | 0.00
2: C1-C2-C5-C6 -180° | 1.58

### CC#CC[C@H](O)[C@H](O)c1ccc(OC)cc1

1: C3-C4-C5-O6 -53°; C4-C5-O6-H23 44°; C4-C5-C7-O8 64°; C5-C7-O8-H25 47°; C5-C7-C9-C10 -71°; hydrogen bond O8-H···O6 2.18 Å | 0.00
2: C3-C4-C5-O6 -53°; C4-C5-O6-H23 44°; C4-C5-C7-O8 64°; C5-C7-O8-H25 47°; C5-C7-C9-C10 -74°; hydrogen bond O8-H···O6 2.19 Å | 0.16
3: C3-C4-C5-O6 -177°; C4-C5-O6-H23 -174°; C4-C5-C7-O8 176°; C5-C7-O8-H25 -170°; C5-C7-C9-C10 -103°; hydrogen bond O6-H···O8 2.21 Å | 1.07
4: C3-C4-C5-O6 -177°; C4-C5-O6-H23 -174°; C4-C5-C7-O8 175°; C5-C7-O8-H25 -170°; C5-C7-C9-C10 76°; hydrogen bond O6-H···O8 2.20 Å | 1.08
5: C3-C4-C5-O6 -177°; C4-C5-O6-H23 -174°; C4-C5-C7-O8 175°; C5-C7-O8-H25 -170°; C5-C7-C9-C10 -103°; hydrogen bond O6-H···O8 2.20 Å | 1.09

### CC#CC[C@H](O)[C@@H](O)c1ccc(OC)cc1

1: C3-C4-C5-O6 57°; C4-C5-O6-H23 -45°; C4-C5-C7-O8 176°; C5-C7-O8-H25 -40°; C5-C7-C9-C10 -81°; hydrogen bond O8-H···O6 2.14 Å | 0.00
2: C3-C4-C5-O6 58°; C4-C5-O6-H23 -46°; C4-C5-C7-O8 176°; C5-C7-O8-H25 -40°; C5-C7-C9-C10 -78°; hydrogen bond O8-H···O6 2.15 Å | 0.02
3: C3-C4-C5-O6 -56°; C4-C5-O6-H23 53°; C4-C5-C7-O8 177°; C5-C7-O8-H25 -45°; C5-C7-C9-C10 -77°; hydrogen bond O8-H···O6 2.15 Å | 0.43
4: C3-C4-C5-O6 -57°; C4-C5-O6-H23 52°; C4-C5-C7-O8 176°; C5-C7-O8-H25 -44°; C5-C7-C9-C10 103°; hydrogen bond O8-H···O6 2.14 Å | 0.44
5: C3-C4-C5-O6 68°; C4-C5-O6-H23 -169°; C4-C5-C7-O8 177°; C5-C7-O8-H25 -176°; C5-C7-C9-C10 104°; hydrogen bond O6-H···O8 2.17 Å | 1.03

### C=Cc1cccc(NCC(C)=O)c1

1: C1-C2-C3-C4 -179°; C6-C7-N8-C9 -159°; C7-N8-C9-C10 157°; N8-C9-C10-C11 171° | 0.00
2: C1-C2-C3-C4 -4°; C6-C7-N8-C9 20°; C7-N8-C9-C10 160°; N8-C9-C10-C11 170° | 0.13
3: C1-C2-C3-C4 -9°; C6-C7-N8-C9 -161°; C7-N8-C9-C10 159°; N8-C9-C10-C11 170° | 0.21
4: C1-C2-C3-C4 -174°; C6-C7-N8-C9 -22°; C7-N8-C9-C10 -158°; N8-C9-C10-C11 -170° | 0.24
5: C1-C2-C3-C4 -174°; C6-C7-N8-C9 -167°; C7-N8-C9-C10 -77°; N8-C9-C10-C11 -30° | 1.01